# Tautomeric equilibria, computed (isolated molecules, 298.15 K, from a machine-learned potential, ±0.018 eV)

tautomer A    tautomer B    ΔH (A to B) (eV)  ΔG (A to B) (eV)
NCC=C(O)OCCN  NCCOC(=O)CCN  -0.985            -1.013